Deprotonation enthalpies, computed (gas phase, 298.15 K, machine-learned potential, ±0.5 kcal/mol)

CC(=O)Cc1cc(C(F)F)on1:

ion formed: atom | deprotonation enthalpy (kcal/mol)
CC(=O)[CH-]c1cc(C(F)F)on1: C | 340.1
[CH2-]C(=O)Cc1cc(C(F)F)on1: C | 354.2

CC(=O)Cc1cc(CC(C)=O)on1:

CC(=O)[CH-]c1cc(CC(C)=O)no1: C | 335.4
CC(=O)[CH-]c1cc(CC(C)=O)on1: C | 341.0
[CH2-]C(=O)Cc1cc(CC(C)=O)no1: C | 353.1
[CH2-]C(=O)Cc1cc(CC(C)=O)on1: C | 354.3

CC(=O)Cc1cc(N)on1:

CC(=O)Cc1cc([NH-])on1: N | 346.7
CC(=O)[CH-]c1cc(N)on1: C | 348.3
[CH2-]C(=O)Cc1cc(N)on1: C | 360.4

CC(=O)Cc1ccno1:

CC(=O)[CH-]c1ccno1: C | 339.9
[CH2-]C(=O)Cc1ccno1: C | 356.1

CC(=O)Cc1ccon1:

CC(=O)[CH-]c1ccon1: C | 350.2
[CH2-]C(=O)Cc1ccon1: C | 358.1

CC(=O)Nc1cc(-c2ccccc2)on1:

CC(=O)[N-]c1cc(-c2ccccc2)on1: N | 342.9
[CH2-]C(=O)Nc1cc(-c2ccccc2)on1: C | 361.7

CC(=O)Nc1cc(-c2cccs2)on1:

CC(=O)[N-]c1cc(-c2cccs2)on1: N | 342.4
[CH2-]C(=O)Nc1cc(-c2cccs2)on1: C | 361.4

CC(=O)Nc1cc(Br)no1:

CC(=O)[N-]c1cc(Br)no1: N | 330.1
[CH2-]C(=O)Nc1cc(Br)no1: C | 354.3

CC(=O)Nc1cc(C(C)=O)on1:

CC(=O)[N-]c1cc(C(C)=O)on1: N | 339.0
[CH2-]C(=O)c1cc(NC(C)=O)no1: C | 351.2
[CH2-]C(=O)Nc1cc(C(C)=O)on1: C | 358.4

CC(=O)Nc1cc(Cc2ccccc2)on1:

CC(=O)[N-]c1cc(Cc2ccccc2)on1: N | 344.7
[CH2-]C(=O)Nc1cc(Cc2ccccc2)on1: C | 362.6

CC(=O)Nc1cc(N)no1:

CC(=O)[N-]c1cc(N)no1: N | 337.9
CC(=O)Nc1cc([NH-])no1: N | 359.0
[CH2-]C(=O)Nc1cc(N)no1: C | 361.6

CC(=O)Nc1cc(O)no1:

CC(=O)[N-]c1cc(O)no1: N | 335.2
CC(=O)Nc1cc([O-])no1: O | 339.9
[CH2-]C(=O)Nc1cc(O)no1: C | 358.3